Calculated bond lengths and angles (gas phase, atoms numbered as in the SMILES, hydrogens last)

O=[N+]([O-])[C@@H]1C[C@@H](COc2ncn[nH]2)C[C@H]2CCN[C@@H]21

{"bond": "O1=N2", "length_angstrom": 1.220}
{"bond": "N2-O3", "length_angstrom": 1.225}
{"bond": "N2-C4", "length_angstrom": 1.509}
{"bond": "C4-C5", "length_angstrom": 1.525}
{"bond": "C5-C6", "length_angstrom": 1.537}
{"bond": "C6-C7", "length_angstrom": 1.512}
{"bond": "C7-O8", "length_angstrom": 1.442}
{"bond": "O8-C9", "length_angstrom": 1.327}
{"bond": "C9:N10", "length_angstrom": 1.312}
{"bond": "N10:C11", "length_angstrom": 1.369}
{"bond": "C11:N12", "length_angstrom": 1.314}
{"bond": "N12:N13", "length_angstrom": 1.364}
{"bond": "C6-C14", "length_angstrom": 1.533}
{"bond": "C14-C15", "length_angstrom": 1.516}
{"bond": "C15-C16", "length_angstrom": 1.521}
{"bond": "C16-C17", "length_angstrom": 1.540}
{"bond": "C17-N18", "length_angstrom": 1.483}
{"bond": "N18-C19", "length_angstrom": 1.456}
{"bond": "C19-C4", "length_angstrom": 1.522}
{"bond": "N13:C9", "length_angstrom": 1.342}
{"bond": "C19-C15", "length_angstrom": 1.523}
{"bond": "C4-H20", "length_angstrom": 1.088}
{"bond": "C5-H21", "length_angstrom": 1.090}
{"bond": "C5-H22", "length_angstrom": 1.092}
{"bond": "C6-H23", "length_angstrom": 1.092}
{"bond": "C7-H24", "length_angstrom": 1.090}
{"bond": "C7-H25", "length_angstrom": 1.090}
{"bond": "C11-H26", "length_angstrom": 1.075}
{"bond": "N13-H27", "length_angstrom": 1.002}
{"bond": "C14-H28", "length_angstrom": 1.092}
{"bond": "C14-H29", "length_angstrom": 1.094}
{"bond": "C15-H30", "length_angstrom": 1.097}
{"bond": "C16-H31", "length_angstrom": 1.088}
{"bond": "C16-H32", "length_angstrom": 1.092}
{"bond": "C17-H33", "length_angstrom": 1.089}
{"bond": "C17-H34", "length_angstrom": 1.091}
{"bond": "N18-H35", "length_angstrom": 1.010}
{"bond": "C19-H36", "length_angstrom": 1.099}

{"angle": "O1-N2-O3", "value_degrees": 124.4}
{"angle": "O1-N2-C4", "value_degrees": 119.4}
{"angle": "O3-N2-C4", "value_degrees": 116.2}
{"angle": "N2-C4-C5", "value_degrees": 112.0}
{"angle": "N2-C4-C19", "value_degrees": 110.1}
{"angle": "C5-C4-C19", "value_degrees": 108.9}
{"angle": "C4-C5-C6", "value_degrees": 115.4}
{"angle": "C5-C6-C7", "value_degrees": 110.4}
{"angle": "C5-C6-C14", "value_degrees": 113.0}
{"angle": "C7-C6-C14", "value_degrees": 111.8}
{"angle": "C6-C7-O8", "value_degrees": 108.1}
{"angle": "C7-O8-C9", "value_degrees": 114.2}
{"angle": "O8-C9-N10", "value_degrees": 128.4}
{"angle": "O8-C9-N13", "value_degrees": 120.4}

O=[N+]([O-])[C@@H]1C[C@H](COc2ncn[nH]2)C[C@@H]2CCN[C@H]21

{"bond": "O1=N2", "length_angstrom": 1.223}
{"bond": "N2-O3", "length_angstrom": 1.220}
{"bond": "N2-C4", "length_angstrom": 1.505}
{"bond": "C4-C5", "length_angstrom": 1.527}
{"bond": "C5-C6", "length_angstrom": 1.531}
{"bond": "C6-C7", "length_angstrom": 1.516}
{"bond": "C7-O8", "length_angstrom": 1.439}
{"bond": "O8-C9", "length_angstrom": 1.328}
{"bond": "C9:N10", "length_angstrom": 1.313}
{"bond": "N10:C11", "length_angstrom": 1.369}
{"bond": "C11:N12", "length_angstrom": 1.314}
{"bond": "N12:N13", "length_angstrom": 1.364}
{"bond": "C6-C14", "length_angstrom": 1.533}
{"bond": "C14-C15", "length_angstrom": 1.515}
{"bond": "C15-C16", "length_angstrom": 1.523}
{"bond": "C16-C17", "length_angstrom": 1.540}
{"bond": "C17-N18", "length_angstrom": 1.484}
{"bond": "N18-C19", "length_angstrom": 1.452}
{"bond": "C19-C4", "length_angstrom": 1.505}
{"bond": "N13:C9", "length_angstrom": 1.341}
{"bond": "C19-C15", "length_angstrom": 1.522}
{"bond": "C4-H20", "length_angstrom": 1.089}
{"bond": "C5-H21", "length_angstrom": 1.089}
{"bond": "C5-H22", "length_angstrom": 1.095}
{"bond": "C6-H23", "length_angstrom": 1.094}
{"bond": "C7-H24", "length_angstrom": 1.089}
{"bond": "C7-H25", "length_angstrom": 1.089}
{"bond": "C11-H26", "length_angstrom": 1.075}
{"bond": "N13-H27", "length_angstrom": 1.003}
{"bond": "C14-H28", "length_angstrom": 1.092}
{"bond": "C14-H29", "length_angstrom": 1.096}
{"bond": "C15-H30", "length_angstrom": 1.096}
{"bond": "C16-H31", "length_angstrom": 1.092}
{"bond": "C16-H32", "length_angstrom": 1.088}
{"bond": "C17-H33", "length_angstrom": 1.090}
{"bond": "C17-H34", "length_angstrom": 1.090}
{"bond": "N18-H35", "length_angstrom": 1.009}
{"bond": "C19-H36", "length_angstrom": 1.099}

{"angle": "O1-N2-O3", "value_degrees": 125.0}
{"angle": "O1-N2-C4", "value_degrees": 118.4}
{"angle": "O3-N2-C4", "value_degrees": 116.6}
{"angle": "N2-C4-C5", "value_degrees": 108.1}
{"angle": "N2-C4-C19", "value_degrees": 112.0}
{"angle": "C5-C4-C19", "value_degrees": 109.7}
{"angle": "C4-C5-C6", "value_degrees": 111.1}
{"angle": "C5-C6-C7", "value_degrees": 110.9}
{"angle": "C5-C6-C14", "value_degrees": 112.0}
{"angle": "C7-C6-C14", "value_degrees": 109.6}
{"angle": "C6-C7-O8", "value_degrees": 112.3}
{"angle": "C7-O8-C9", "value_degrees": 114.8}
{"angle": "O8-C9-N10", "value_degrees": 128.7}
{"angle": "O8-C9-N13", "value_degrees": 120.2}